Bonds broken and formed, calculated (isolated molecules, 298.15 K, bond dissociation enthalpies in kJ/mol, ±2 kJ/mol)

CC(=O)C1CC(O)C(=O)O1 + BrBr → CC(=O)Br + O=C1OC(Br)CC1O; broken C-C in CC(=O)C1CC(O)C(=O)O1 338.8, Br-Br in BrBr 192.5; formed C-Br in CC(=O)Br 290.0, C-Br in O=C1OC(Br)CC1O 286.3; ΔH 531.3 - 576.3 = -45.0 kJ/mol